## Heats of reaction (calculated, isolated molecules, 298.15 K, ±3 kJ/mol)

| reaction | reaction enthalpy (kJ/mol) |
| --- | --- |
| C#CCCC(C)N + chlorine (ClCl) = C#CCCC(N)CCl + hydrogen chloride (Cl) | -121.2 |
| C#CCCC(C)N + chlorine (ClCl) = C#CC(Cl)CC(C)N + hydrogen chloride (Cl) | -115.2 |
| C#CCCC(C)N(C)C + methane (C) = C#CCCC + CCN(C)C | 17.3 |
| C#CCCC(C)N(C)C + methane (C) = propyne (C#CC) + CCC(C)N(C)C | 13.0 |
| C#CCCC(C)ON=O + methane (C) = acetylene (C#C) + CCCC(C)ON=O | 31.5 |
| C#CCCC(C)ON=O + chlorine (ClCl) = C#CCCC(CCl)ON=O + hydrogen chloride (Cl) | -112.3 |
| C#CCCC(C)OOC + chlorine (ClCl) = C#CCCC(CCl)OOC + hydrogen chloride (Cl) | -110.9 |
| C#CCCC(C)OOC + hydrogen ([H][H]) = C#CCCC(C)O + methanol (CO) | -280.2 |